Conformers, calculated (gas phase, atoms numbered as in the SMILES, hydrogens last, machine-learned potential, ±0.4 kJ/mol)

COc1nncc([C@@H](C)C[Si](C)(C)c2cnoc2)c1NO

{"conformer": "1", "shape": "C1-O2-C3-N4 -6°; C6-C7-C8-C9 -16°; C7-C8-C10-Si11 -50°; C8-C10-Si11-C12 -48°; C10-Si11-C14-C15 61°", "relative_energy_kj_per_mol": 0.00}
{"conformer": "2", "shape": "C1-O2-C3-N4 -10°; C6-C7-C8-C9 -62°; C7-C8-C10-Si11 67°; C8-C10-Si11-C12 71°; C10-Si11-C14-C15 -62°", "relative_energy_kj_per_mol": 1.64}
{"conformer": "3", "shape": "C1-O2-C3-N4 7°; C6-C7-C8-C9 103°; C7-C8-C10-Si11 60°; C8-C10-Si11-C12 47°; C10-Si11-C14-C15 -71°", "relative_energy_kj_per_mol": 4.15}
{"conformer": "4", "shape": "C1-O2-C3-N4 -1°; C6-C7-C8-C9 -69°; C7-C8-C10-Si11 69°; C8-C10-Si11-C12 -178°; C10-Si11-C14-C15 59°", "relative_energy_kj_per_mol": 4.51}
{"conformer": "5", "shape": "C1-O2-C3-N4 2°; C6-C7-C8-C9 -72°; C7-C8-C10-Si11 61°; C8-C10-Si11-C12 -76°; C10-Si11-C14-C15 -177°", "relative_energy_kj_per_mol": 7.00}

CO[C@@H]1[C@H](NCOc2cncnc2)COC[C@H]1NCC1CSC1

{"conformer": "1", "shape": "C1-O2-C3-C4 -152°; C3-C4-N5-C6 93°; C4-N5-C6-O7 -82°; N5-C6-O7-C8 87°; C6-O7-C8-C9 -170°; O2 on C3 axial; N5 on C4 equatorial; N18 on C17 axial", "relative_energy_kj_per_mol": 0.00}
{"conformer": "2", "shape": "C1-O2-C3-C4 -81°; C3-C4-N5-C6 51°; C4-N5-C6-O7 -84°; N5-C6-O7-C8 145°; C6-O7-C8-C9 23°; O2 on C3 equatorial; N5 on C4 axial; N18 on C17 equatorial; hydrogen bond N18-H···O2 2.25 Å", "relative_energy_kj_per_mol": 4.67}
{"conformer": "3", "shape": "C1-O2-C3-C4 84°; C3-C4-N5-C6 141°; C4-N5-C6-O7 59°; N5-C6-O7-C8 73°; C6-O7-C8-C9 6°; O2 on C3 equatorial; N5 on C4 axial; N18 on C17 equatorial", "relative_energy_kj_per_mol": 14.80}
{"conformer": "4", "shape": "C1-O2-C3-C4 -152°; C3-C4-N5-C6 -85°; C4-N5-C6-O7 -68°; N5-C6-O7-C8 -68°; C6-O7-C8-C9 170°; O2 on C3 axial; N5 on C4 equatorial; N18 on C17 axial", "relative_energy_kj_per_mol": 16.90}
{"conformer": "5", "shape": "C1-O2-C3-C4 -147°; C3-C4-N5-C6 82°; C4-N5-C6-O7 -72°; N5-C6-O7-C8 106°; C6-O7-C8-C9 168°; O2 on C3 axial; N5 on C4 equatorial; N18 on C17 axial", "relative_energy_kj_per_mol": 19.02}

CC(C)(C)C[C@@H](C(=O)O)[C@@H]1CO1

{"conformer": "1", "shape": "C1-C2-C5-C6 -55°; C2-C5-C6-C7 81°; C5-C6-C7-O8 43°; C6-C7-O9-H25 -177°; C5-C6-C10-C11 148°", "relative_energy_kj_per_mol": 0.00}
{"conformer": "2", "shape": "C1-C2-C5-C6 -56°; C2-C5-C6-C7 82°; C5-C6-C7-O8 43°; C6-C7-O9-H25 -177°; C5-C6-C10-C11 -82°", "relative_energy_kj_per_mol": 1.27}
{"conformer": "3", "shape": "C1-C2-C5-C6 -66°; C2-C5-C6-C7 70°; C5-C6-C7-O8 -128°; C6-C7-O9-H25 178°; C5-C6-C10-C11 148°", "relative_energy_kj_per_mol": 2.68}
{"conformer": "4", "shape": "C1-C2-C5-C6 76°; C2-C5-C6-C7 174°; C5-C6-C7-O8 98°; C6-C7-O9-H25 177°; C5-C6-C10-C11 162°", "relative_energy_kj_per_mol": 5.05}
{"conformer": "5", "shape": "C1-C2-C5-C6 -165°; C2-C5-C6-C7 176°; C5-C6-C7-O8 40°; C6-C7-O9-H25 -178°; C5-C6-C10-C11 163°", "relative_energy_kj_per_mol": 6.41}

CC(C)(C)C[C@@H](C(=O)O)[C@H]1CO1

{"conformer": "1", "shape": "C1-C2-C5-C6 -55°; C2-C5-C6-C7 81°; C5-C6-C7-O8 47°; C6-C7-O9-H25 -176°; C5-C6-C10-C11 95°", "relative_energy_kj_per_mol": 0.00}
{"conformer": "2", "shape": "C1-C2-C5-C6 -55°; C2-C5-C6-C7 86°; C5-C6-C7-O8 30°; C6-C7-O9-H25 -177°; C5-C6-C10-C11 -27°", "relative_energy_kj_per_mol": 0.28}
{"conformer": "3", "shape": "C1-C2-C5-C6 62°; C2-C5-C6-C7 79°; C5-C6-C7-O8 -139°; C6-C7-O9-H25 177°; C5-C6-C10-C11 -26°", "relative_energy_kj_per_mol": 4.08}
{"conformer": "4", "shape": "C1-C2-C5-C6 -175°; C2-C5-C6-C7 96°; C5-C6-C7-O8 0°; C6-C7-O9-H25 -9°; C5-C6-C10-C11 100°; hydrogen bond O9-H···O12 1.95 Å", "relative_energy_kj_per_mol": 4.68}
{"conformer": "5", "shape": "C1-C2-C5-C6 -174°; C2-C5-C6-C7 82°; C5-C6-C7-O8 33°; C6-C7-O9-H25 -178°; C5-C6-C10-C11 -134°", "relative_energy_kj_per_mol": 6.26}

C#C[C@@H]1CCC=C1C(C)C

{"conformer": "1", "shape": "C6-C7-C8-C9 116°", "relative_energy_kj_per_mol": 0.00}
{"conformer": "2", "shape": "C6-C7-C8-C9 -117°", "relative_energy_kj_per_mol": 3.65}

CS[C@H]1C=C[C@@H](CCl)C=C1

{"conformer": "1", "shape": "C1-S2-C3-C4 -62°; C5-C6-C7-Cl8 -63°", "relative_energy_kj_per_mol": 0.00}
{"conformer": "2", "shape": "C1-S2-C3-C4 70°; C5-C6-C7-Cl8 -65°", "relative_energy_kj_per_mol": 10.11}
{"conformer": "3", "shape": "C1-S2-C3-C4 75°; C5-C6-C7-Cl8 -172°", "relative_energy_kj_per_mol": 10.54}
{"conformer": "4", "shape": "C1-S2-C3-C4 76°; C5-C6-C7-Cl8 63°", "relative_energy_kj_per_mol": 15.16}